Conformers (calculated, isolated molecules, atoms numbered as in the SMILES, hydrogens last, ±0.4 kJ/mol):

COc1ccc(/C=C/C=C/CCO)cc1:

| conformer | shape | ΔE (kJ/mol) |
| --- | --- | --- |
| 1 | C1-O2-C3-C4 179°; C5-C6-C7-C8 0°; C7-C8-C9-C10 -179°; C9-C10-C11-C12 106°; C10-C11-C12-O13 -63° | 0.00 |
| 2 | C1-O2-C3-C4 179°; C5-C6-C7-C8 -3°; C7-C8-C9-C10 180°; C9-C10-C11-C12 -120°; C10-C11-C12-O13 -64° | 6.03 |
| 3 | C1-O2-C3-C4 0°; C5-C6-C7-C8 -4°; C7-C8-C9-C10 179°; C9-C10-C11-C12 -121°; C10-C11-C12-O13 -64° | 6.81 |
| 4 | C1-O2-C3-C4 -179°; C5-C6-C7-C8 177°; C7-C8-C9-C10 179°; C9-C10-C11-C12 -111°; C10-C11-C12-O13 -61° | 7.20 |
| 5 | C1-O2-C3-C4 179°; C5-C6-C7-C8 170°; C7-C8-C9-C10 179°; C9-C10-C11-C12 -117°; C10-C11-C12-O13 -175° | 7.35 |

COc1ccc(/C=C/C=C\CCO)cc1:

| conformer | shape | ΔE (kJ/mol) |
| --- | --- | --- |
| 1 | C1-O2-C3-C4 0°; C5-C6-C7-C8 2°; C7-C8-C9-C10 180°; C9-C10-C11-C12 -93°; C10-C11-C12-O13 64° | 0.00 |
| 2 | C1-O2-C3-C4 180°; C5-C6-C7-C8 3°; C7-C8-C9-C10 -178°; C9-C10-C11-C12 82°; C10-C11-C12-O13 58° | 5.87 |
| 3 | C1-O2-C3-C4 0°; C5-C6-C7-C8 -173°; C7-C8-C9-C10 -179°; C9-C10-C11-C12 -90°; C10-C11-C12-O13 -60° | 6.08 |
| 4 | C1-O2-C3-C4 0°; C5-C6-C7-C8 -178°; C7-C8-C9-C10 -180°; C9-C10-C11-C12 -98°; C10-C11-C12-O13 -177° | 6.68 |
| 5 | C1-O2-C3-C4 180°; C5-C6-C7-C8 -3°; C7-C8-C9-C10 180°; C9-C10-C11-C12 -132°; C10-C11-C12-O13 -61° | 8.64 |

COc1ccc(/C=C\C=C/CCO)cc1:

| conformer | shape | ΔE (kJ/mol) |
| --- | --- | --- |
| 1 | C1-O2-C3-C4 -179°; C5-C6-C7-C8 -144°; C7-C8-C9-C10 -174°; C9-C10-C11-C12 -88°; C10-C11-C12-O13 -59° | 0.00 |
| 2 | C1-O2-C3-C4 179°; C5-C6-C7-C8 -142°; C7-C8-C9-C10 -174°; C9-C10-C11-C12 -94°; C10-C11-C12-O13 -175° | 1.06 |
| 3 | C1-O2-C3-C4 -179°; C5-C6-C7-C8 -38°; C7-C8-C9-C10 170°; C9-C10-C11-C12 -108°; C10-C11-C12-O13 -175° | 1.12 |
| 4 | C1-O2-C3-C4 -179°; C5-C6-C7-C8 -39°; C7-C8-C9-C10 175°; C9-C10-C11-C12 91°; C10-C11-C12-O13 -179° | 1.26 |
| 5 | C1-O2-C3-C4 3°; C5-C6-C7-C8 -140°; C7-C8-C9-C10 61°; C9-C10-C11-C12 -142°; C10-C11-C12-O13 54° | 6.77 |

COc1ccc(/C=C\C=C\CO)cc1:

| conformer | shape | ΔE (kJ/mol) |
| --- | --- | --- |
| 1 | C1-O2-C3-C4 0°; C5-C6-C7-C8 -143°; C7-C8-C9-C10 -176°; C9-C10-C11-O12 -121°; C10-C11-O12-H26 54° | 0.00 |
| 2 | C1-O2-C3-C4 1°; C5-C6-C7-C8 -39°; C7-C8-C9-C10 176°; C9-C10-C11-O12 -3°; C10-C11-O12-H26 -62° | 0.85 |
| 3 | C1-O2-C3-C4 1°; C5-C6-C7-C8 -144°; C7-C8-C9-C10 -176°; C9-C10-C11-O12 4°; C10-C11-O12-H26 62° | 1.39 |
| 4 | C1-O2-C3-C4 2°; C5-C6-C7-C8 -37°; C7-C8-C9-C10 175°; C9-C10-C11-O12 3°; C10-C11-O12-H26 -176° | 3.68 |
| 5 | C1-O2-C3-C4 1°; C5-C6-C7-C8 -143°; C7-C8-C9-C10 -176°; C9-C10-C11-O12 -125°; C10-C11-O12-H26 -170° | 4.91 |

COc1ccc(/C=C/C=C/Cl)cc1:

| conformer | shape | ΔE (kJ/mol) |
| --- | --- | --- |
| 1 | C1-O2-C3-C4 -180°; C5-C6-C7-C8 -2°; C7-C8-C9-C10 179° | 0.00 |
| 2 | C1-O2-C3-C4 -179°; C5-C6-C7-C8 175°; C7-C8-C9-C10 180° | 0.90 |
| 3 | C1-O2-C3-C4 -1°; C5-C6-C7-C8 171°; C7-C8-C9-C10 -35° | 13.07 |

COc1ccc(/C=C/C=C\Cl)cc1:

| conformer | shape | ΔE (kJ/mol) |
| --- | --- | --- |
| 1 | C1-O2-C3-C4 -1°; C5-C6-C7-C8 179°; C7-C8-C9-C10 -180° | 0.00 |
| 2 | C1-O2-C3-C4 179°; C5-C6-C7-C8 178°; C7-C8-C9-C10 180° | 0.70 |
| 3 | C1-O2-C3-C4 178°; C5-C6-C7-C8 4°; C7-C8-C9-C10 13° | 16.88 |
| 4 | C1-O2-C3-C4 178°; C5-C6-C7-C8 -178°; C7-C8-C9-C10 -5° | 17.91 |